**Calculated enthalpies of homolysis (gas phase, 298.15 K, some bonds left out, from a machine-learned potential, ±2 kJ/mol)**

C=CCC(COC)=NO:

bond: radicals formed; enthalpy of homolysis (kJ/mol)
C-H: [CH]=CCC(COC)=NO + hydrogen atom ([H]); 466
C-H: C=[C]CC(COC)=NO + hydrogen atom ([H]); 454
C-H: [CH2]OCC(CC=C)=NO + hydrogen atom ([H]); 403
C-C: C=CC[C]=NO + [CH2]OC; 390
C-C: vinyl radical ([CH]=C) + [CH2]C(COC)=NO; 367
O-H: C=CCC(COC)=N[O] + hydrogen atom ([H]); 355
C-O: C=CCC(C[O])=NO + methyl radical ([CH3]); 352
C-C: allyl radical ([CH2]C=C) + COC[C]=NO; 350
C-H: C=CCC([CH]OC)=NO + hydrogen atom ([H]); 347
C-H: C=C[CH]C(COC)=NO + hydrogen atom ([H]); 327
C-O: [CH2]C(CC=C)=NO + methoxy radical (C[O]); 303
N-O: C=CCC(=[N])COC + hydroxyl radical ([OH]); 259

O=C(CCC(=O)[N+](=O)[O-])B(O)O:

B-O: O=C([B]O)CCC(=O)[N+](=O)[O-] + hydroxyl radical ([OH]); 646
O-H: [O]B(O)C(=O)CCC(=O)[N+](=O)[O-] + hydrogen atom ([H]); 458
C-B: O=[C]CCC(=O)[N+](=O)[O-] + O[B]O; 383
C-H: O=C(C[CH]C(=O)[N+](=O)[O-])B(O)O + hydrogen atom ([H]); 381
C-H: O=C([CH]CC(=O)[N+](=O)[O-])B(O)O + hydrogen atom ([H]); 376
C-C: O=[C]B(O)O + [CH2]CC(=O)[N+](=O)[O-]; 328
C-C: [CH2]C(=O)B(O)O + [CH2]C(=O)[N+](=O)[O-]; 312
C-N: O=[C]CCC(=O)B(O)O + O=[N+][O-]; 205

NC(=O)c1cccc(S(=O)(=O)NCCO)c1:

C-H: NC(=O)c1cc[c]c(S(=O)(=O)NCCO)c1 + hydrogen atom ([H]); 475
C-H: NC(=O)c1c[c]cc(S(=O)(=O)NCCO)c1 + hydrogen atom ([H]); 473
C-H: NC(=O)c1[c]c(S(=O)(=O)NCCO)ccc1 + hydrogen atom ([H]); 471
C-H: NC(=O)c1[c]ccc(S(=O)(=O)NCCO)c1 + hydrogen atom ([H]); 469
N-H: [NH]C(=O)c1cccc(S(=O)(=O)NCCO)c1 + hydrogen atom ([H]); 466
O-H: NC(=O)c1cccc(S(=O)(=O)NCC[O])c1 + hydrogen atom ([H]); 445
N-H: NC(=O)c1cccc(S(=O)(=O)[N]CCO)c1 + hydrogen atom ([H]); 425
C-C: N[C]=O + O=S(=O)(NCCO)c1c[c]ccc1; 423
C-N: amino radical ([NH2]) + O=[C]c1cccc(S(=O)(=O)NCCO)c1; 416
C-O: [CH2]CNS(=O)(=O)c1cccc(C(N)=O)c1 + hydroxyl radical ([OH]); 402
C-H: NC(=O)c1cccc(S(=O)(=O)N[CH]CO)c1 + hydrogen atom ([H]); 392
C-H: NC(=O)c1cccc(S(=O)(=O)NC[CH]O)c1 + hydrogen atom ([H]); 391
C-N: [NH]S(=O)(=O)c1cccc(C(N)=O)c1 + [CH2]CO; 384
C-S: NC(=O)c1c[c]ccc1 + O=[S](=O)NCCO; 357
C-C: [CH2]NS(=O)(=O)c1cccc(C(N)=O)c1 + [CH2]O; 351
N-S: NC(=O)c1cccc([S](=O)=O)c1 + [NH]CCO; 312

2-aminomethylthiophene (NCc1cccs1):

C-H: NCc1cc[c]s1 + hydrogen atom ([H]); 491
C-H: NCc1[c]ccs1 + hydrogen atom ([H]); 482
C-H: NCc1c[c]cs1 + hydrogen atom ([H]); 482
N-H: [NH]Cc1cccs1 + hydrogen atom ([H]); 422
C-C: [CH2]N + [c]1cccs1; 420
C-H: N[CH]c1cccs1 + hydrogen atom ([H]); 329
C-N: amino radical ([NH2]) + [CH2]c1cccs1; 296

CC(N)(C#N)CC#N:

C-C: [CH2]C(C)(N)C#N + [C]#N; 501
C-C: C[C](N)CC#N + [C]#N; 454
C-H: [CH2]C(N)(C#N)CC#N + hydrogen atom ([H]); 433
N-H: CC([NH])(C#N)CC#N + hydrogen atom ([H]); 433
C-H: CC(N)(C#N)[CH]C#N + hydrogen atom ([H]); 400
C-N: C[C](C#N)CC#N + amino radical ([NH2]); 328
C-C: methyl radical ([CH3]) + N#CC[C](N)C#N; 312
C-C: C[C](N)C#N + [CH2]C#N; 272

CCCOc1cccc(S(C)(=O)=O)c1:

C-H: CCCOc1cc[c]c(S(C)(=O)=O)c1 + hydrogen atom ([H]); 483
C-H: CCCOc1[c]c(S(C)(=O)=O)ccc1 + hydrogen atom ([H]); 479
C-H: CCCOc1[c]ccc(S(C)(=O)=O)c1 + hydrogen atom ([H]); 475
C-H: CCCOc1c[c]cc(S(C)(=O)=O)c1 + hydrogen atom ([H]); 473
C-H: [CH2]S(=O)(=O)c1cccc(OCCC)c1 + hydrogen atom ([H]); 436
C-O: CCC[O] + CS(=O)(=O)c1c[c]ccc1; 432
C-H: [CH2]CCOc1cccc(S(C)(=O)=O)c1 + hydrogen atom ([H]); 426
C-H: C[CH]COc1cccc(S(C)(=O)=O)c1 + hydrogen atom ([H]); 419
C-H: CC[CH]Oc1cccc(S(C)(=O)=O)c1 + hydrogen atom ([H]); 406
C-C: methyl radical ([CH3]) + [CH2]COc1cccc(S(C)(=O)=O)c1; 380
C-C: ethyl radical ([CH2]C) + [CH2]Oc1cccc(S(C)(=O)=O)c1; 371
C-S: CCCOc1c[c]ccc1 + C[S](=O)=O; 349
C-S: CCCOc1cccc([S](=O)=O)c1 + methyl radical ([CH3]); 300
C-O: [CH2]CC + CS(=O)(=O)c1cccc([O])c1; 296